Calculated positions (Å) and forces (meV/Å, ±9), distorted molecules. Atoms in the order of the SMILES, hydrogens last

CC(=O)O[C@@H](CC=O)B(O)O

Energy above the relaxed shape: 7472 meV

atom x y z Fx Fy Fz
C1 0.009 -2.921 -0.974 2464 -4498 8521
C2 0.319 -1.572 -1.197 -1177 -6002 20380
O3 0.250 -1.206 -2.165 90 10456 -21454
O4 0.301 -0.795 0.044 325 -1672 -1440
C5 0.494 0.545 -0.133 1127 3582 -3855
C6 -0.665 1.399 -0.710 -2921 -11624 9684
C7 -1.778 1.196 0.526 -3833 3708 -1024
O8 -1.624 1.067 1.706 1461 -884 -655
B9 1.141 1.203 1.063 -1185 -714 3092
O10 1.019 2.487 1.343 -416 2576 -2314
O11 1.439 0.516 2.196 2007 -6336 -1850
H12 0.071 -3.474 -1.825 -599 -1520 -2247
H13 -0.769 -3.168 -0.143 851 674 -2118
H14 0.981 -3.407 -0.254 -2301 1248 -2014
H15 1.085 0.896 -1.027 1123 -1615 454
H16 -0.551 2.259 -0.921 2167 11582 -1741
H17 -1.115 0.998 -1.482 -1986 -2632 -3946
H18 -3.045 1.589 0.333 3006 -1289 -599
H19 1.553 2.776 2.052 566 270 1200
H20 1.574 -0.575 1.831 -768 4690 1926

Bond to hydrogen, length, relaxed length, force on H away from its neighbour:
C1–H12 1.017 1.083 2671
C1–H13 1.165 1.088 -2222
C1–H14 1.304 1.088 -3293
C5–H15 1.128 1.091 -274
C6–H16 0.893 1.095 11844
C6–H17 0.979 1.091 5100
C7–H18 1.341 1.104 -3133
O10–H19 0.933 0.959 1319
O11–H20 1.158 0.959 -5114

C/C=C/C(=O)OCc1ccc(F)cc1

Energy above the relaxed shape: 1392 meV

atom x y z Fx Fy Fz
C1 3.683 -1.703 2.658 -2 -7 7
C2 2.555 -0.799 2.295 14 9 -38
C3 2.317 -0.343 1.064 1 -10 16
C4 1.170 0.551 0.810 7 -32 67
O5 0.382 0.939 1.640 7 4 -19
O6 1.115 0.891 -0.491 -73 46 -61
C7 0.016 1.751 -0.863 69 -138 -371
C8 -1.218 0.962 -1.180 -555 1130 4669
C9 -2.179 0.713 -0.200 -133 245 1015
C10 -3.317 -0.028 -0.495 9 33 106
C11 -3.473 -0.515 -1.780 -894 -525 -65
F12 -4.572 -1.229 -2.072 -106 -33 103
C13 -2.542 -0.292 -2.776 -4269 -2377 254
C14 -1.558 0.416 -2.311 8111 2133 -8167
H15 3.305 -2.618 3.116 8 11 -8
H16 4.280 -1.968 1.788 -3 5 7
H17 4.332 -1.226 3.394 -10 -9 -10
H18 1.881 -0.485 3.083 -8 4 15
H19 2.938 -0.607 0.219 -7 3 8
H20 -0.164 2.459 -0.058 -70 -62 -17
H21 0.375 2.277 -1.744 -16 -25 -30
H22 -2.024 1.092 0.800 -100 -28 86
H23 -4.073 -0.230 0.249 19 5 -26
H24 -2.708 -0.690 -3.766 348 205 19
H25 -0.669 0.642 -3.230 -2345 -588 2439

Bond to hydrogen, length, relaxed length, force on H away from its neighbour:
C1–H15 1.091 1.091 -15
C1–H16 1.088 1.088 -8
C1–H17 1.091 1.091 -17
C2–H18 1.083 1.083 17
C3–H19 1.081 1.081 -11
C7–H20 1.087 1.087 -41
C7–H21 1.087 1.087 7
C9–H22 1.081 1.081 55
C10–H23 1.080 1.080 -32
C13–H24 1.080 1.080 -146
C14–H25 1.298 1.083 -3434

C[Si](C)(C)[C@@H]1O[C@@H]1c1ccc(C(F)(F)F)cc1

Energy above the relaxed shape: 11123 meV

atom x y z Fx Fy Fz
C1 1.831 -1.905 0.916 -6805 -8667 5960
Si2 -0.048 -1.649 1.588 2630 3512 -370
C3 -1.256 -1.580 0.257 -2344 -1511 1462
C4 -0.704 -2.542 2.961 8835 -6007 1739
C5 0.193 0.183 2.316 1044 -7774 8429
O6 -0.823 1.283 2.467 -1887 -1344 5
C7 0.305 1.296 1.712 1918 11041 -8609
C8 0.163 1.417 0.166 -6338 562 300
C9 1.174 1.348 -0.696 -4091 1182 -2583
C10 1.018 1.545 -2.113 -1558 -1253 2726
C11 -0.193 1.596 -2.741 628 1039 8207
C12 -0.176 1.564 -4.108 -13559 11082 1422
F13 -1.510 1.315 -4.564 928 -514 464
F14 -0.155 3.019 -4.629 979 -2343 948
F15 0.527 0.930 -4.699 10092 -8043 -7567
C16 -1.321 1.832 -1.771 676 -1554 -1746
C17 -1.333 1.690 -0.415 14435 -1618 -7614
H18 2.392 -2.149 1.732 2314 812 2059
H19 2.107 -1.538 0.114 2997 4154 -7147
H20 1.837 -3.202 0.631 -508 3200 206
H21 -1.416 -2.677 0.127 -275 582 -308
H22 -0.680 -1.259 -0.556 -164 1049 -1715
H23 -2.284 -1.116 0.573 2183 -531 -1086
H24 0.214 -2.460 3.990 -2228 85 -3015
H25 -1.435 -2.187 3.458 -5698 2202 2940
H26 -0.601 -3.715 2.918 -958 2214 -174
H27 0.811 0.383 3.342 -1162 -1845 -1989
H28 0.899 2.202 1.931 665 -918 571
H29 2.009 1.379 -0.199 5412 -334 1620
H30 1.878 1.343 -2.581 3042 -213 -2380
H31 -2.202 1.767 -2.309 -2133 673 -641
H32 -1.959 1.773 0.210 -9068 1083 7885

Bond to hydrogen, length, relaxed length, force on H away from its neighbour:
C1–H18 1.020 1.090 2726
C1–H19 0.924 1.092 8747
C1–H20 1.328 1.092 -3172
C3–H21 1.116 1.092 -497
C3–H22 1.047 1.089 1563
C3–H23 1.171 1.090 -2419
C4–H24 1.381 1.090 -3721
C4–H25 0.953 1.090 6727
C4–H26 1.178 1.092 -2281
C5–H27 1.214 1.090 -2576
C7–H28 1.105 1.087 -282
C9–H29 0.972 1.082 5466
C10–H30 1.000 1.081 3774
C16–H31 1.034 1.081 2108
C17–H32 0.888 1.080 12037

N#CCCC#Cc1ccc(N)cc1

Energy above the relaxed shape: 1397 meV

atom x y z Fx Fy Fz
N1 -3.602 5.145 2.196 -15 29 11
C2 -3.127 4.129 1.917 24 -33 -7
C3 -2.495 2.865 1.542 -9 -19 -17
C4 -1.194 3.103 0.760 -3 14 32
C5 -0.574 1.840 0.372 35 -49 -15
C6 -0.087 0.778 0.063 -108 -186 -394
C7 0.507 -0.468 -0.310 1894 990 4166
C8 1.437 -1.096 0.524 408 251 938
C9 2.015 -2.301 0.163 75 -17 105
C10 1.681 -2.915 -1.047 520 -957 -157
N11 2.215 -4.156 -1.382 70 68 105
C12 0.752 -2.292 -1.884 2761 -4296 -116
C13 0.318 -1.181 -1.389 -7850 5475 -6887
H14 -2.289 2.291 2.445 -2 7 -4
H15 -3.193 2.287 0.939 10 8 8
H16 -1.410 3.699 -0.127 3 -12 -2
H17 -0.505 3.684 1.373 -3 -5 -7
H18 1.706 -0.629 1.461 92 -71 72
H19 2.729 -2.775 0.824 -30 16 -29
H20 2.230 -4.358 -2.367 -10 -3 -11
H21 3.093 -4.372 -0.944 13 -36 13
H22 0.479 -2.760 -2.820 -194 353 63
H23 -0.540 -0.613 -2.177 2317 -1526 2135

Bond to hydrogen, length, relaxed length, force on H away from its neighbour:
C3–H14 1.090 1.090 -7
C3–H15 1.089 1.089 -15
C4–H16 1.090 1.090 -6
C4–H17 1.090 1.090 -8
C8–H18 1.081 1.081 55
C9–H19 1.082 1.082 -45
N11–H20 1.006 1.006 11
N11–H21 1.005 1.005 25
C12–H22 1.082 1.082 -158
C13–H23 1.296 1.081 -3501

OC(O)CCCl

Energy above the relaxed shape: 531 meV

atom x y z Fx Fy Fz
O1 0.142 0.532 -1.793 8 54 -6
C2 -0.706 0.451 -0.685 18 -182 -207
O3 -0.607 1.598 0.129 13 -8 55
C4 -0.450 -0.747 0.218 157 -2791 -1854
C5 0.778 -0.635 1.096 22 -229 -154
Cl6 2.309 -0.716 0.155 8 24 27
H7 1.049 0.419 -1.487 -23 -15 -6
H8 -1.708 0.376 -1.110 5 -3 6
H9 -0.723 2.360 -0.444 4 -28 5
H10 -1.306 -0.842 0.889 3 -148 -95
H11 -0.395 -1.824 -0.520 -179 3280 2246
H12 0.827 -1.460 1.800 -4 9 -5
H13 0.799 0.309 1.628 -34 38 -11

Bond to hydrogen, length, relaxed length, force on H away from its neighbour:
O1–H7 0.964 0.964 -22
C2–H8 1.091 1.091 -7
O3–H9 0.960 0.960 -26
C4–H10 1.092 1.092 -48
C4–H11 1.307 1.088 -3979
C5–H12 1.086 1.086 -10
C5–H13 1.084 1.084 27

NCC/C=C\O

Energy above the relaxed shape: 2644 meV

atom x y z Fx Fy Fz
N1 -0.754 -1.302 -0.978 -1874 4463 110
C2 -1.151 -0.394 0.353 1289 -1993 -2123
C3 -0.411 0.904 0.099 -2906 2015 5297
C4 0.999 1.011 0.517 -937 984 203
C5 1.961 0.169 0.148 -1694 6818 4104
O6 1.907 -0.872 -0.439 -3053 -8209 -6229
H7 -1.212 -2.129 -0.774 -742 -2529 202
H8 -1.453 -0.825 -1.687 2172 -1271 1366
H9 -0.766 -0.994 1.251 -612 1167 -1276
H10 -2.256 -0.307 0.327 752 16 277
H11 -0.634 1.433 -0.792 -531 9 -1142
H12 -1.042 1.617 1.013 1639 -1495 -2591
H13 1.207 1.881 1.150 426 -514 -499
H14 2.831 0.502 0.532 3650 342 953
H15 0.872 -1.058 -0.882 2422 195 1347

Bond to hydrogen, length, relaxed length, force on H away from its neighbour:
N1–H7 0.967 1.012 2557
N1–H8 1.104 1.012 -2802
C2–H9 1.147 1.090 -1816
C2–H10 1.109 1.094 -755
C3–H11 1.060 1.097 1076
C3–H12 1.320 1.090 -3386
C4–H13 1.096 1.081 -615
C5–H14 1.008 1.081 3628
O6–H15 1.141 0.986 -2752

O[C@@H](/C=C/CF)c1ccccc1

Energy above the relaxed shape: 395 meV

atom x y z Fx Fy Fz
O1 0.248 2.221 0.248 -136 -398 -454
C2 -0.607 1.085 0.131 -1281 1419 -793
C3 -0.674 0.702 -1.317 1201 1007 -278
C4 0.094 1.297 -2.254 -1806 -1709 -839
C5 0.004 0.872 -3.733 -821 504 1383
F6 -0.866 -0.211 -3.928 527 695 196
C7 -0.179 -0.045 0.976 -1977 -716 1706
C8 -1.072 -0.581 1.946 1781 -617 -69
C9 -0.607 -1.650 2.752 -3493 1353 350
C10 0.626 -2.166 2.594 906 -1244 834
C11 1.482 -1.679 1.669 1348 1538 -1794
C12 1.056 -0.598 0.859 1467 -1154 224
H13 0.391 2.325 1.177 254 278 742
H14 -1.655 1.406 0.417 887 -430 -59
H15 -1.362 -0.089 -1.532 -137 -326 -368
H16 0.733 2.120 -2.039 411 359 245
H17 0.979 0.589 -4.050 712 -373 -517
H18 -0.353 1.719 -4.329 0 -282 -14
H19 -2.046 -0.159 2.081 -365 99 51
H20 -1.303 -2.050 3.524 698 279 -667
H21 0.941 -2.959 3.232 173 -513 372
H22 2.519 -2.042 1.561 -812 91 72
H23 1.709 -0.193 0.117 463 137 -326

Bond to hydrogen, length, relaxed length, force on H away from its neighbour:
O1–H13 0.946 0.959 798
C2–H14 1.133 1.096 -957
C3–H15 1.070 1.083 403
C4–H16 1.064 1.083 574
C5–H17 1.064 1.090 906
C5–H18 1.095 1.092 -210
C8–H19 1.070 1.082 378
C9–H20 1.114 1.081 -999
C10–H21 1.065 1.081 656
C11–H22 1.104 1.081 -800
C12–H23 1.068 1.082 561

N#Cc1ccc(-c2ccc([N+](=O)[O-])s2)cc1

Energy above the relaxed shape: 633 meV

atom x y z Fx Fy Fz
N1 -1.570 2.688 5.092 -567 1106 2125
C2 -1.272 2.191 4.114 528 -1354 -2661
C3 -0.932 1.538 2.862 3320 2124 1504
C4 -1.762 0.717 2.252 -4213 -3773 -2562
C5 -1.461 0.000 1.027 2790 3348 2884
C6 -0.180 0.224 0.492 -1086 -399 -96
C7 0.211 -0.419 -0.749 -1582 -886 -415
C8 -0.595 -1.281 -1.486 -310 -503 -332
C9 0.028 -1.770 -2.649 867 -196 -735
C10 1.308 -1.264 -2.781 -1055 189 906
N11 2.250 -1.538 -3.817 108 1075 1119
O12 1.921 -2.267 -4.704 -606 -1268 -1349
O13 3.325 -0.974 -3.720 753 300 53
S14 1.688 -0.183 -1.497 1439 71 -640
C15 0.701 1.082 1.133 1816 950 622
C16 0.386 1.733 2.322 -1088 -264 -334
H17 -2.801 0.498 2.649 1446 550 -262
H18 -2.165 -0.592 0.597 -1748 -1568 -1090
H19 -1.607 -1.614 -1.250 425 368 228
H20 -0.345 -2.471 -3.404 -107 367 576
H21 1.727 1.228 0.691 -1222 -90 578
H22 1.059 2.416 2.821 95 -145 -120

Bond to hydrogen, length, relaxed length, force on H away from its neighbour:
C4–H17 1.134 1.080 -1523
C5–H18 1.015 1.080 2588
C8–H19 1.091 1.079 -457
C9–H20 1.096 1.077 -595
C15–H21 1.127 1.082 -1351
C16–H22 1.081 1.080 -88